Enthalpies of isomers of C8H8FNO3, calculated (isolated molecules, 298.15 K, from a machine-learned potential, ±0.02 eV)

isomer	ΔH relative to the lowest isomer listed (eV)
O=C(OCF)OCc1ccncc1	0.000
O=[N+]([O-])COCc1ccc(F)cc1	3.163